**Calculated enthalpies of homolysis (gas phase, 298.15 K, some bonds left out, ±2 kJ/mol)**

**O=C(CCl)Nc1cnoc1**

{"bond": "C-C", "radicals_formed": "O=[C]Nc1cnoc1 + [CH2]Cl", "enthalpy_of_homolysis_kj_per_mol": 364.8}
{"bond": "C-Cl", "radicals_formed": "[CH2]C(=O)Nc1cnoc1 + [Cl]", "enthalpy_of_homolysis_kj_per_mol": 332.2}
{"bond": "C-N", "radicals_formed": "O=[C]CCl + [NH]c1cnoc1", "enthalpy_of_homolysis_kj_per_mol": 359.0}
{"bond": "C-N", "radicals_formed": "[NH]C(=O)CCl + [c]1cnoc1", "enthalpy_of_homolysis_kj_per_mol": 497.3}
{"bond": "C-H", "radicals_formed": "O=C([CH]Cl)Nc1cnoc1 + [H]", "enthalpy_of_homolysis_kj_per_mol": 388.4}
{"bond": "N-H", "radicals_formed": "O=C(CCl)[N]c1cnoc1 + [H]", "enthalpy_of_homolysis_kj_per_mol": 416.9}
{"bond": "C-H", "radicals_formed": "O=C(CCl)Nc1[c]noc1 + [H]", "enthalpy_of_homolysis_kj_per_mol": 491.3}
{"bond": "C-H", "radicals_formed": "O=C(CCl)Nc1[c]onc1 + [H]", "enthalpy_of_homolysis_kj_per_mol": 505.5}

**O=C(CCl)n1ncnn1**

{"bond": "C-C", "radicals_formed": "O=[C]n1ncnn1 + [CH2]Cl", "enthalpy_of_homolysis_kj_per_mol": 362.2}
{"bond": "C-Cl", "radicals_formed": "[CH2]C(=O)n1ncnn1 + [Cl]", "enthalpy_of_homolysis_kj_per_mol": 308.4}
{"bond": "C-N", "radicals_formed": "O=[C]CCl + C1=N[N]N=N1", "enthalpy_of_homolysis_kj_per_mol": 393.1}
{"bond": "C-H", "radicals_formed": "O=C([CH]Cl)n1ncnn1 + [H]", "enthalpy_of_homolysis_kj_per_mol": 375.8}
{"bond": "C-H", "radicals_formed": "O=C(CCl)n1n[c]nn1 + [H]", "enthalpy_of_homolysis_kj_per_mol": 510.6}

**O=C(CF)C1CC(F)Cc2ccccc21**

{"bond": "C-C", "radicals_formed": "O=[C]C1CC(F)Cc2ccccc21 + [CH2]F", "enthalpy_of_homolysis_kj_per_mol": 346.0}
{"bond": "C-F", "radicals_formed": "[CH2]C(=O)C1CC(F)Cc2ccccc21 + [F]", "enthalpy_of_homolysis_kj_per_mol": 432.3}
{"bond": "C-C", "radicals_formed": "O=[C]CF + FC1C[CH]c2ccccc2C1", "enthalpy_of_homolysis_kj_per_mol": 290.2}
{"bond": "C-F", "radicals_formed": "O=C(CF)C1C[CH]Cc2ccccc21 + [F]", "enthalpy_of_homolysis_kj_per_mol": 471.8}
{"bond": "C-H", "radicals_formed": "O=C([CH]F)C1CC(F)Cc2ccccc21 + [H]", "enthalpy_of_homolysis_kj_per_mol": 381.0}
{"bond": "C-H", "radicals_formed": "O=C(CF)[C]1CC(F)Cc2ccccc21 + [H]", "enthalpy_of_homolysis_kj_per_mol": 348.0}
{"bond": "C-H", "radicals_formed": "O=C(CF)C1[CH]C(F)Cc2ccccc21 + [H]", "enthalpy_of_homolysis_kj_per_mol": 416.2}
{"bond": "C-H", "radicals_formed": "O=C(CF)C1C[C](F)Cc2ccccc21 + [H]", "enthalpy_of_homolysis_kj_per_mol": 413.1}
{"bond": "C-H", "radicals_formed": "O=C(CF)C1CC(F)[CH]c2ccccc21 + [H]", "enthalpy_of_homolysis_kj_per_mol": 363.4}
{"bond": "C-H", "radicals_formed": "O=C(CF)C1CC(F)Cc2[c]cccc21 + [H]", "enthalpy_of_homolysis_kj_per_mol": 471.3}
{"bond": "C-H", "radicals_formed": "O=C(CF)C1CC(F)Cc2c[c]ccc21 + [H]", "enthalpy_of_homolysis_kj_per_mol": 472.7}
{"bond": "C-H", "radicals_formed": "O=C(CF)C1CC(F)Cc2cc[c]cc21 + [H]", "enthalpy_of_homolysis_kj_per_mol": 472.8}
{"bond": "C-H", "radicals_formed": "O=C(CF)C1CC(F)Cc2ccc[c]c21 + [H]", "enthalpy_of_homolysis_kj_per_mol": 470.1}

**O=C(CF)Nc1ccc(C(=O)O)c2c1CCC(O)C2**

{"bond": "C-C", "radicals_formed": "O=[C]Nc1ccc(C(=O)O)c2c1CCC(O)C2 + [CH2]F", "enthalpy_of_homolysis_kj_per_mol": 372.7}
{"bond": "C-F", "radicals_formed": "[CH2]C(=O)Nc1ccc(C(=O)O)c2c1CCC(O)C2 + [F]", "enthalpy_of_homolysis_kj_per_mol": 450.5}
{"bond": "C-N", "radicals_formed": "O=[C]CF + [NH]c1ccc(C(=O)O)c2c1CCC(O)C2", "enthalpy_of_homolysis_kj_per_mol": 361.4}
{"bond": "C-N", "radicals_formed": "[NH]C(=O)CF + O=C(O)c1cc[c]c2c1CC(O)CC2", "enthalpy_of_homolysis_kj_per_mol": 477.9}
{"bond": "C-C", "radicals_formed": "O=C(CF)Nc1cc[c]c2c1CCC(O)C2 + O=[C]O", "enthalpy_of_homolysis_kj_per_mol": 442.1}
{"bond": "C-O", "radicals_formed": "O=[C]c1ccc(NC(=O)CF)c2c1CC(O)CC2 + [OH]", "enthalpy_of_homolysis_kj_per_mol": 448.5}
{"bond": "C-O", "radicals_formed": "O=C(CF)Nc1ccc(C(=O)O)c2c1CC[CH]C2 + [OH]", "enthalpy_of_homolysis_kj_per_mol": 401.6}
{"bond": "C-H", "radicals_formed": "O=C([CH]F)Nc1ccc(C(=O)O)c2c1CCC(O)C2 + [H]", "enthalpy_of_homolysis_kj_per_mol": 396.1}
{"bond": "N-H", "radicals_formed": "O=C(CF)[N]c1ccc(C(=O)O)c2c1CCC(O)C2 + [H]", "enthalpy_of_homolysis_kj_per_mol": 416.8}
{"bond": "C-H", "radicals_formed": "O=C(CF)Nc1[c]cc(C(=O)O)c2c1CCC(O)C2 + [H]", "enthalpy_of_homolysis_kj_per_mol": 473.3}
{"bond": "C-H", "radicals_formed": "O=C(CF)Nc1c[c]c(C(=O)O)c2c1CCC(O)C2 + [H]", "enthalpy_of_homolysis_kj_per_mol": 472.5}
{"bond": "O-H", "radicals_formed": "[O]C(=O)c1ccc(NC(=O)CF)c2c1CC(O)CC2 + [H]", "enthalpy_of_homolysis_kj_per_mol": 450.3}
{"bond": "C-H", "radicals_formed": "O=C(CF)Nc1ccc(C(=O)O)c2c1[CH]CC(O)C2 + [H]", "enthalpy_of_homolysis_kj_per_mol": 362.9}
{"bond": "C-H", "radicals_formed": "O=C(CF)Nc1ccc(C(=O)O)c2c1C[CH]C(O)C2 + [H]", "enthalpy_of_homolysis_kj_per_mol": 418.7}
{"bond": "C-H", "radicals_formed": "O=C(CF)Nc1ccc(C(=O)O)c2c1CC[C](O)C2 + [H]", "enthalpy_of_homolysis_kj_per_mol": 394.9}
{"bond": "O-H", "radicals_formed": "[O]C1CCc2c(NC(=O)CF)ccc(C(=O)O)c2C1 + [H]", "enthalpy_of_homolysis_kj_per_mol": 444.3}
{"bond": "C-H", "radicals_formed": "O=C(CF)Nc1ccc(C(=O)O)c2c1CCC(O)[CH]2 + [H]", "enthalpy_of_homolysis_kj_per_mol": 372.3}

**O=C(CF)Nc1nnsn1**

{"bond": "C-C", "radicals_formed": "O=[C]Nc1nnsn1 + [CH2]F", "enthalpy_of_homolysis_kj_per_mol": 368.3}
{"bond": "C-F", "radicals_formed": "[CH2]C(=O)Nc1nnsn1 + [F]", "enthalpy_of_homolysis_kj_per_mol": 440.1}
{"bond": "C-N", "radicals_formed": "O=[C]CF + [NH]c1nnsn1", "enthalpy_of_homolysis_kj_per_mol": 368.4}
{"bond": "C-N", "radicals_formed": "[NH]C(=O)CF + [c]1nnsn1", "enthalpy_of_homolysis_kj_per_mol": 490.7}
{"bond": "C-H", "radicals_formed": "O=C([CH]F)Nc1nnsn1 + [H]", "enthalpy_of_homolysis_kj_per_mol": 396.9}

**O=C(CF)n1cnnn1**

{"bond": "C-C", "radicals_formed": "O=[C]n1cnnn1 + [CH2]F", "enthalpy_of_homolysis_kj_per_mol": 379.5}
{"bond": "C-F", "radicals_formed": "[CH2]C(=O)n1cnnn1 + [F]", "enthalpy_of_homolysis_kj_per_mol": 424.3}
{"bond": "C-N", "radicals_formed": "O=[C]CF + C1=NN=N[N]1", "enthalpy_of_homolysis_kj_per_mol": 401.0}
{"bond": "C-H", "radicals_formed": "O=C([CH]F)n1cnnn1 + [H]", "enthalpy_of_homolysis_kj_per_mol": 384.6}
{"bond": "C-H", "radicals_formed": "O=C(CF)n1[c]nnn1 + [H]", "enthalpy_of_homolysis_kj_per_mol": 512.6}

**O=C(CO)C1CNCN1**

{"bond": "C-C", "radicals_formed": "O=[C]C1CNCN1 + [CH2]O", "enthalpy_of_homolysis_kj_per_mol": 349.7}
{"bond": "C-O", "radicals_formed": "[CH2]C(=O)C1CNCN1 + [OH]", "enthalpy_of_homolysis_kj_per_mol": 380.1}
{"bond": "C-C", "radicals_formed": "O=[C]CO + [CH]1CNCN1", "enthalpy_of_homolysis_kj_per_mol": 340.1}
{"bond": "C-H", "radicals_formed": "O=C([CH]O)C1CNCN1 + [H]", "enthalpy_of_homolysis_kj_per_mol": 338.1}
{"bond": "O-H", "radicals_formed": "[O]CC(=O)C1CNCN1 + [H]", "enthalpy_of_homolysis_kj_per_mol": 454.9}
{"bond": "C-H", "radicals_formed": "O=C(CO)[C]1CNCN1 + [H]", "enthalpy_of_homolysis_kj_per_mol": 319.7}
{"bond": "C-H", "radicals_formed": "O=C(CO)C1[CH]NCN1 + [H]", "enthalpy_of_homolysis_kj_per_mol": 387.8}
{"bond": "N-H", "radicals_formed": "O=C(CO)C1C[N]CN1 + [H]", "enthalpy_of_homolysis_kj_per_mol": 392.0}
{"bond": "C-H", "radicals_formed": "O=C(CO)C1CN[CH]N1 + [H]", "enthalpy_of_homolysis_kj_per_mol": 388.1}
{"bond": "N-H", "radicals_formed": "O=C(CO)C1CNC[N]1 + [H]", "enthalpy_of_homolysis_kj_per_mol": 393.1}